## Calculated conformers of C=C[C@@H](OC(=O)CC(C)=O)c1ccc(Cl)cc1 (isolated molecules, atoms numbered as in the SMILES, hydrogens last, machine-learned potential, ±0.1 kcal/mol)

| conformer | shape | energy above the lowest (kcal/mol) |
| --- | --- | --- |
| 1 | C1-C2-C3-O4 -1°; C2-C3-O4-C5 -158°; C3-O4-C5-O6 6°; O4-C5-C7-C8 71°; C5-C7-C8-C9 45° | 0.00 |
| 2 | C1-C2-C3-O4 -134°; C2-C3-O4-C5 -157°; C3-O4-C5-O6 6°; O4-C5-C7-C8 78°; C5-C7-C8-C9 46° | 0.46 |
| 3 | C1-C2-C3-O4 123°; C2-C3-O4-C5 -161°; C3-O4-C5-O6 6°; O4-C5-C7-C8 77°; C5-C7-C8-C9 49° | 0.73 |
| 4 | C1-C2-C3-O4 0°; C2-C3-O4-C5 -157°; C3-O4-C5-O6 3°; O4-C5-C7-C8 -174°; C5-C7-C8-C9 -72° | 1.06 |
| 5 | C1-C2-C3-O4 -133°; C2-C3-O4-C5 -157°; C3-O4-C5-O6 3°; O4-C5-C7-C8 -172°; C5-C7-C8-C9 -72° | 1.27 |